Geometry and vibrations of C=CC[C@H](C=C)S/C=C\B(O)O, C8H13BO2S, computed (gas phase, Å, at the energy minimum):

Vibrational wavenumbers, cm⁻¹: 20, 29, 61, 67, 79, 91, 120, 179, 221, 257, 283, 302, 314, 355, 396, 433, 487, 568, 610, 634, 646, 665, 678, 722, 767, 815, 838, 856, 940, 942, 951, 960, 991, 1014, 1021, 1036, 1066, 1089, 1110, 1179, 1183, 1217, 1262, 1310, 1313, 1322, 1329, 1350, 1411, 1431, 1457, 1463, 1490, 1623, 1688, 1694, 3025, 3056, 3086, 3134, 3143, 3143, 3152, 3155, 3161, 3238, 3241, 3740, 3855
Zero-point energy: 126.5 kcal/mol
Entropy at 298.15 K (vibrations below 60 cm^-1 counted as 60): 503.2 J/(mol K)
Rotational constants (GHz): 1.845, 0.340, 0.317

25
C=CC[C@H](C=C)S/C=C\B(O)O
H 0.2654 -1.2751 1.1021
C 0.9245 0.7163 0.7315
O 0.2949 0.4824 -5.2002
O -1.0116 1.2302 -3.4078
H -0.8737 -0.5592 5.1756
C -0.1544 -0.3113 0.8068
H 0.6063 1.7163 0.4550
B -0.0628 0.3802 -3.8886
C 2.2110 0.4606 0.9614
C -1.2782 0.0752 1.7755
C 0.4508 -1.0645 -1.7734
C 0.6921 -0.6957 -3.0402
H 2.5449 -0.5333 1.2294
C -1.2565 -0.6355 4.1684
H -2.0371 -1.3627 3.9860
H -0.2022 1.1736 -5.6429
S -0.9353 -0.5384 -0.8303
H 2.9599 1.2352 0.8874
H -1.1874 1.0877 -2.4707
H -2.0891 -0.6501 1.6962
H 1.0812 -1.7865 -1.2655
C -0.7923 0.1397 3.1901
H -0.0075 0.8564 3.4033
H -1.6755 1.0472 1.4686
H 1.5327 -1.1887 -3.5177